Isomers (computed, isolated molecules, 298.15 K, ±0.3 kcal/mol):

C8H17N3O4:

{"isomer": "NCO[C@H]1CCCC[C@@]1(C[N+](=O)[O-])NO", "enthalpy_above_the_lowest_of_these_kcal_per_mol": 0.0}
{"isomer": "NCO[C@H]1CCCC[C@]1(C[N+](=O)[O-])NO", "enthalpy_above_the_lowest_of_these_kcal_per_mol": 1.0}

C13H20BN5O3:

{"isomer": "Cc1nc(C#N)c(NCO[C@H]2CC[C@@H]3NCC[C@@]32B(O)O)[nH]1", "enthalpy_above_the_lowest_of_these_kcal_per_mol": 0.0}
{"isomer": "Cc1nc(C#N)c(NCO[C@H]2CC[C@H]3NCC[C@]32B(O)O)[nH]1", "enthalpy_above_the_lowest_of_these_kcal_per_mol": 1.2}
{"isomer": "Cc1nc(C#N)c(NCO[C@H]2CC[C@H]3NCC[C@@]32B(O)O)[nH]1", "enthalpy_above_the_lowest_of_these_kcal_per_mol": 10.5}